Electron affinities of radicals (calculated, gas phase, 298.15 K, machine-learned potential, ±0.03 eV)

radical: anion | electron affinity (eV)
COC([O])(CCl)Cc1ccc(C(F)(F)F)cc1: COC([O-])(CCl)Cc1ccc(C(F)(F)F)cc1 | 3.331